Relaxed molecules: calculated positions (Å); atoms in the order of the SMILES, hydrogens last

**CC(=O)/C(=C/S)C1CC1**

atom x y z
C1 -0.845 -1.589 -2.133
C2 -1.075 -0.621 -0.993
O3 -2.199 -0.438 -0.565
C4 0.080 0.117 -0.411
C5 1.280 0.044 -1.022
S6 2.736 0.905 -0.630
C7 -0.176 0.976 0.774
C8 0.613 0.760 2.049
C9 -0.837 0.391 1.984
H10 -0.089 -2.331 -1.879
H11 -1.786 -2.084 -2.349
H12 -0.509 -1.059 -3.025
H13 1.418 -0.594 -1.884
H14 2.238 1.592 0.403
H15 -0.442 2.001 0.550
H16 0.899 1.629 2.623
H17 1.332 -0.046 2.051
H18 -1.550 1.007 2.509
H19 -1.087 -0.658 1.944

**C#CC[C@H]1CC[C@H]1c1cccs1**

atom x y z
C1 -0.674 2.993 2.817
C2 -0.348 2.226 1.947
C3 0.028 1.262 0.914
C4 -0.243 -0.170 1.362
C5 -1.748 -0.511 1.423
C6 -1.642 -1.099 -0.002
C7 -0.116 -1.210 0.203
C8 0.796 -0.931 -0.939
C9 0.493 -0.481 -2.195
C10 1.642 -0.281 -3.012
C11 2.803 -0.579 -2.362
S12 2.502 -1.107 -0.759
H13 -0.954 3.681 3.575
H14 -0.529 1.482 0.000
H15 1.084 1.381 0.668
H16 0.341 -0.387 2.256
H17 -1.955 -1.282 2.162
H18 -2.428 0.323 1.578
H19 -2.180 -2.018 -0.221
H20 -1.892 -0.356 -0.757
H21 0.120 -2.181 0.642
H22 -0.518 -0.305 -2.528
H23 1.605 0.066 -4.034
H24 3.811 -0.517 -2.734

**OB(O)/C=C\CC1CCC1**

atom x y z
O1 -0.523 2.440 -1.444
B2 -1.567 2.552 -0.573
O3 -2.473 3.551 -0.822
C4 -1.743 1.582 0.633
C5 -0.878 0.658 1.085
C6 0.469 0.338 0.517
C7 0.425 -0.900 -0.376
C8 0.235 -2.229 0.399
C9 1.768 -2.427 0.369
C10 1.837 -1.393 -0.777
H11 -0.579 3.108 -2.130
H12 -3.177 3.587 -0.176
H13 -2.683 1.646 1.178
H14 -1.183 0.050 1.932
H15 0.848 1.175 -0.066
H16 1.166 0.155 1.340
H17 -0.271 -0.720 -1.195
H18 -0.249 -2.178 1.373
H19 -0.276 -2.975 -0.207
H20 2.140 -3.428 0.163
H21 2.243 -2.061 1.277
H22 2.638 -0.655 -0.749
H23 1.831 -1.874 -1.753

**CC#Cc1ccc(OC(C)=O)cc1**

atom x y z
C1 -5.137 -0.631 1.886
C2 -3.783 -0.516 1.358
C3 -2.661 -0.423 0.917
C4 -1.335 -0.316 0.391
C5 -0.237 -0.204 1.252
C6 1.051 -0.107 0.749
C7 1.241 -0.119 -0.626
O8 2.517 -0.103 -1.179
C9 3.319 0.966 -0.904
C10 4.654 0.782 -1.559
O11 2.981 1.900 -0.235
C12 0.171 -0.226 -1.498
C13 -1.116 -0.327 -0.989
H14 -5.132 -0.563 2.973
H15 -5.580 -1.586 1.607
H16 -5.772 0.163 1.498
H17 -0.402 -0.195 2.319
H18 1.899 -0.017 1.411
H19 5.248 1.677 -1.419
H20 5.157 -0.073 -1.111
H21 4.522 0.572 -2.617
H22 0.354 -0.237 -2.563
H23 -1.959 -0.414 -1.659

**CN(C)[C@H]1C(=O)N[C@@H]1c1ccc(Cl)cc1**

atom x y z
C1 1.768 3.069 -0.021
N2 1.545 1.717 0.480
C3 0.771 1.759 1.710
C4 0.857 0.927 -0.506
C5 1.673 0.590 -1.771
O6 2.256 1.215 -2.617
N7 1.497 -0.750 -1.562
C8 0.851 -0.615 -0.253
C9 -0.473 -1.301 -0.102
C10 -1.392 -1.322 -1.151
C11 -2.636 -1.917 -0.995
C12 -2.959 -2.504 0.223
Cl13 -4.503 -3.258 0.423
C14 -2.058 -2.503 1.279
C15 -0.818 -1.899 1.107
H16 2.322 3.029 -0.954
H17 2.343 3.627 0.716
H18 0.820 3.599 -0.196
H19 1.310 2.346 2.451
H20 0.632 0.753 2.102
H21 -0.220 2.213 1.559
H22 -0.150 1.305 -0.745
H23 1.959 -1.538 -1.986
H24 1.516 -0.863 0.574
H25 -1.129 -0.875 -2.101
H26 -3.350 -1.932 -1.805
H27 -2.323 -2.973 2.215
H28 -0.110 -1.899 1.926

**CO/C=N/OC(=O)Cc1ccc(C#N)cc1**

atom x y z
C1 -4.386 0.592 2.471
O2 -3.339 -0.200 3.047
C3 -2.446 -0.668 2.187
N4 -2.534 -0.431 0.936
O5 -1.439 -1.089 0.308
C6 -1.268 -0.682 -0.978
O7 -1.935 0.130 -1.546
C8 -0.057 -1.381 -1.553
C9 1.178 -0.559 -1.278
C10 1.346 0.676 -1.905
C11 2.463 1.453 -1.643
C12 3.429 0.997 -0.744
C13 4.586 1.798 -0.470
N14 5.522 2.445 -0.249
C15 3.269 -0.236 -0.111
C16 2.146 -1.004 -0.379
H17 -4.997 0.911 3.307
H18 -3.963 1.446 1.948
H19 -4.963 -0.004 1.771
H20 -1.660 -1.255 2.645
H21 0.043 -2.372 -1.117
H22 -0.221 -1.472 -2.624
H23 0.590 1.031 -2.592
H24 2.594 2.409 -2.128
H25 4.020 -0.582 0.584
H26 2.020 -1.959 0.113

**C=C(CO/C=C\OC(C)=O)CC(=O)O**

atom x y z
C1 -0.178 2.791 2.457
C2 -0.148 2.142 1.294
C3 1.095 1.453 0.821
O4 0.724 0.171 0.318
C5 1.717 -0.468 -0.348
C6 1.617 -1.736 -0.736
O7 0.469 -2.449 -0.451
C8 0.464 -3.759 -0.809
C9 -0.861 -4.376 -0.485
O10 1.396 -4.314 -1.323
C11 -1.351 2.056 0.403
C12 -1.131 2.619 -0.976
O13 -0.134 3.156 -1.381
O14 -2.228 2.454 -1.743
H15 0.683 2.808 3.111
H16 -1.059 3.328 2.777
H17 1.806 1.343 1.642
H18 1.555 2.034 0.018
H19 2.608 0.098 -0.585
H20 2.390 -2.249 -1.280
H21 -0.794 -5.452 -0.601
H22 -1.161 -4.115 0.526
H23 -1.610 -3.980 -1.168
H24 -2.196 2.584 0.845
H25 -1.655 1.016 0.276
H26 -2.017 2.841 -2.602

**COC/C(C)=C\P(C)C**

atom x y z
C1 0.457 2.677 -0.763
O2 -0.610 2.269 -1.590
C3 -1.267 1.121 -1.075
C4 -0.414 -0.115 -1.189
C5 -0.017 -0.471 -2.590
C6 -0.015 -0.840 -0.132
P7 -0.365 -0.473 1.613
C8 1.372 -0.459 2.223
C9 -0.829 -2.164 2.164
H10 1.247 1.921 -0.717
H11 0.860 3.590 -1.190
H12 0.108 2.875 0.256
H13 -1.570 1.291 -0.039
H14 -2.162 1.001 -1.688
H15 0.509 0.364 -3.053
H16 -0.903 -0.663 -3.199
H17 0.623 -1.352 -2.614
H18 0.598 -1.721 -0.326
H19 1.875 0.438 1.865
H20 1.372 -0.437 3.313
H21 1.926 -1.336 1.885
H22 -1.807 -2.426 1.763
H23 -0.889 -2.184 3.251
H24 -0.100 -2.910 1.837